# Enthalpies of isomers, calculated (isolated molecules, 298.15 K, ±1.9 kJ/mol)

## C15H30N2O4SSi

isomer,relative enthalpy (kJ/mol)
C[Si](C)(C)[C@@]1(O)CC[C@H](N(N)C(=O)CO)[C@@]2(CO)CCCS[C@H]21,0.0
C[Si](C)(C)[C@@]1(O)CC[C@H](N(N)C(=O)CO)[C@@]2(CO)CCCS[C@@H]21,4.1
C[Si](C)(C)[C@@]1(O)CC[C@@H](N(N)C(=O)CO)[C@]2(CO)CCCS[C@@H]21,9.4
C[Si](C)(C)[C@@]1(O)CC[C@@H](N(N)C(=O)CO)[C@]2(CO)CCCS[C@H]21,17.2

## C11H19NS

isomer,relative enthalpy (kJ/mol)
CC(C)(C)c1csc(C(C)(C)C)n1,0.0
CC(C)(C)C[C@@H](CN)c1cccs1,58.4
C=C[C@@H](S/C=C/N(C)C)C1CCC1,282.4